**Isomers (calculated, isolated molecules, 298.15 K)**

C6H11Cl (±0.17 kcal/mol)

| isomer | enthalpy above the lowest of these (kcal/mol) |
| --- | --- |
| CC(C)C/C=C\Cl | 0.0 |
| CC(C)C/C=C/Cl | 0.5 |

C12H16O2 (±0.6 kcal/mol)

| isomer | enthalpy above the lowest of these (kcal/mol) |
| --- | --- |
| CCOC(=O)c1cccc(C(C)C)c1 | 0.7 |
| CCCOC(=O)c1cccc(CC)c1 | 1.9 |
| CC(C)(C)c1cccc(C(=O)CO)c1 | 11.2 |
| CC(C)(C)COC(=O)c1ccccc1 | 0.0 |
| CCCCc1cccc(OC(C)=O)c1 | 4.9 |
| CC(C)CC(=O)c1cccc(CO)c1 | 14.3 |
| CC(C)(C)CC(=O)c1cccc(O)c1 | 8.1 |
| CC(C)c1cccc(C(=O)CCO)c1 | 11.5 |
| COCC(=O)c1cccc(C(C)C)c1 | 26.3 |
| CCc1cccc(CCOC(C)=O)c1 | 2.2 |
| Cc1cccc(C(=O)OCC(C)C)c1 | 0.2 |
| COCc1cccc(/C=C/CCO)c1 | 41.3 |

C5H10O2 (±0.17 kcal/mol)

| isomer | enthalpy above the lowest of these (kcal/mol) |
| --- | --- |
| COCC/C=C/O | 3.5 |
| COCC/C=C\O | 0.0 |

C12H14N2O (±0.7 kcal/mol)

| isomer | enthalpy above the lowest of these (kcal/mol) |
| --- | --- |
| C#CC(=C)c1cnc(OCC)c(CN)c1 | 63.4 |
| C#CCNC(=O)c1cccc(N(C)C)c1 | 50.8 |
| C=CC[C@H]1C(=O)N[C@@H]1c1ccc(N)cc1 | 23.0 |
| N#CCCNC(=O)CCc1ccccc1 | 0.0 |
| C#CCNC(=O)[C@H](N)Cc1ccccc1 | 38.8 |

C8H14OS (±0.2 kcal/mol)

| isomer | enthalpy above the lowest of these (kcal/mol) |
| --- | --- |
| C1C[C@H]2CSC[C@H]2CCO1 | 1.8 |
| C1C[C@H]2CSC[C@@H]2CCO1 | 0.0 |

C9H12N2O3S (±0.2 kcal/mol)

| isomer | enthalpy above the lowest of these (kcal/mol) |
| --- | --- |
| CS(=O)(=O)C/C(=N/O)c1ccc(N)cc1 | 2.2 |
| CS(=O)(=O)C/C(=N\O)c1ccc(N)cc1 | 0.0 |